# Reaction energies (computed, isolated molecules, 298.15 K, ±3 kJ/mol)

reaction: type | reaction enthalpy (kJ/mol) | Gibbs energy of reaction (kJ/mol)
O=C(O)c1ccc2nc(O)[nH]c2c1 + methylamine, CN → CNC(=O)c1ccc2nc(O)[nH]c2c1 + water, O: condensation of the acid with methylamine | -23 | -20
O=C(O)c1ccc2nc(S)[nH]c2c1 + methylamine, CN → CNC(=O)c1ccc2nc(S)[nH]c2c1 + water, O: condensation of the acid with methylamine | -23 | -20
O=C(O)c1nc2ccc(Br)cc2[nH]1 + chlorine, ClCl → O=C(O)c1nc2c(Cl)cc(Br)cc2[nH]1 + hydrogen chloride, Cl: chlorination of the aromatic ring | -114 | -112
O=C(O)c1nc2ccc(C3CC3)cc2[nH]1 → c1nc2ccc(C3CC3)cc2[nH]1 + carbon dioxide, O=C=O: loss of carbon dioxide | -9 | -55
O=C(O)c1nc2ccc(CO)cc2[nH]1 + chlorine, ClCl → O=C(O)c1nc2ccc(C(O)Cl)cc2[nH]1 + hydrogen chloride, Cl: chlorination of a saturated carbon | -138 | -134
O=C(O)c1nc2ccc(F)cc2[nH]1 + nitric acid, O[N+](=O)[O-] → O=C(O)c1nc2ccc(F)c([N+](=O)[O-])c2[nH]1 + water, O: nitration of the aromatic ring with nitric acid | -99 | -93